## Electron affinities of radicals, computed (gas phase, 298.15 K, machine-learned potential, ±0.02 eV)

radical: anion | electron affinity (eV)
Cc1cc(C([O])=O)c(Cl)o1: Cc1cc(C(=O)[O-])c(Cl)o1 | 3.653